Computed reaction thermochemistry (gas phase, 298.15 K, machine-learned potential, ±3 kJ/mol):

| reaction | type | ΔH (kJ/mol) | ΔG (kJ/mol) |
| --- | --- | --- | --- |
| COC(=O)c1cnc(OC)cn1 + chlorine, ClCl ⇌ COC(=O)c1cnc(OC)c(Cl)n1 + hydrogen chloride, Cl | chlorination of the aromatic ring | -120 | -118 |
| COC(=O)c1cnc(OC)cn1 + nitric acid, O[N+](=O)[O-] ⇌ COC(=O)c1ncc(OC)nc1[N+](=O)[O-] + water, O | nitration of the aromatic ring with nitric acid | -89 | -83 |
| COC(=O)c1cnc(OC)cn1 + chlorine, ClCl ⇌ COC(=O)c1cnc(OCCl)cn1 + hydrogen chloride, Cl | chlorination of a saturated carbon | -119 | -116 |
| COC(=O)c1cnc(OC)cn1 + nitric acid, O[N+](=O)[O-] ⇌ COC(=O)c1cnc(OC)c([N+](=O)[O-])n1 + water, O | nitration of the aromatic ring with nitric acid | -94 | -90 |
| COC(=O)c1cnc([N+](=O)[O-])cn1 + chlorine, ClCl ⇌ COC(=O)c1ncc([N+](=O)[O-])nc1Cl + hydrogen chloride, Cl | chlorination of the aromatic ring | -103 | -100 |
| COC(=O)c1cnc([N+](=O)[O-])cn1 + nitric acid, O[N+](=O)[O-] ⇌ COC(=O)c1ncc([N+](=O)[O-])nc1[N+](=O)[O-] + water, O | nitration of the aromatic ring with nitric acid | -78 | -72 |
| COC(=O)c1cnc([N+](=O)[O-])cn1 + water, O ⇌ methanol, CO + O=C(O)c1cnc([N+](=O)[O-])cn1 | hydrolysis of the C(=O)-O bond | 18 | 14 |